## Deprotonation enthalpies of CC(=O)NCCc1cccc(O)c1 (computed, isolated molecules, 298.15 K, from a machine-learned potential, ±2 kJ/mol)

ion formed: atom; deprotonation enthalpy (kJ/mol)
- CC(=O)NCCc1cccc([O-])c1: O; 1430.4
- CC(=O)[N-]CCc1cccc(O)c1: N; 1483.4
- [CH2-]C(=O)NCCc1cccc(O)c1: C; 1534.2